**Conformers of NCNC(=S)NCC(=O)O (calculated, gas phase, atoms numbered as in the SMILES, hydrogens last, machine-learned potential, ±0.4 kJ/mol)**

conformer,shape,ΔE (kJ/mol)
1,H11-N1-C2-N3 -178°; N1-C2-N3-C4 69°; C2-N3-C4-S5 162°; N3-C4-N6-C7 -172°; C4-N6-C7-C8 77°; hydrogen bond N6-H···N1 2.04 Å,0.00
2,H11-N1-C2-N3 61°; N1-C2-N3-C4 -68°; C2-N3-C4-S5 165°; N3-C4-N6-C7 -176°; C4-N6-C7-C8 178°,3.87
3,H11-N1-C2-N3 55°; N1-C2-N3-C4 -63°; C2-N3-C4-S5 154°; N3-C4-N6-C7 162°; C4-N6-C7-C8 -80°,4.49
4,H11-N1-C2-N3 -85°; N1-C2-N3-C4 173°; C2-N3-C4-S5 -7°; N3-C4-N6-C7 176°; C4-N6-C7-C8 -173°,6.23
5,H11-N1-C2-N3 57°; N1-C2-N3-C4 -68°; C2-N3-C4-S5 168°; N3-C4-N6-C7 -165°; C4-N6-C7-C8 87°,10.51

19
NCNC(=S)NCC(=O)O conformer 1, 0.00 kJ/mol
N -1.235 -1.693 1.283
C -1.918 -1.523 0.006
N -1.841 -0.147 -0.422
C -0.691 0.467 -0.825
S -0.734 1.871 -1.715
N 0.443 -0.168 -0.445
C 1.721 0.450 -0.642
C 1.999 1.536 0.377
O 1.394 1.703 1.399
O 3.064 2.272 0.011
H -1.258 -2.662 1.571
H -1.687 -1.140 2.000
H -1.426 -2.183 -0.714
H -2.979 -1.777 0.032
H -2.670 0.283 -0.791
H 0.335 -0.790 0.350
H 2.503 -0.303 -0.547
H 1.776 0.882 -1.638
H 3.201 2.921 0.712

19
NCNC(=S)NCC(=O)O conformer 2, 3.87 kJ/mol
N -2.470 0.188 -1.199
C -2.066 1.166 -0.215
N -0.810 1.864 -0.444
C 0.422 1.294 -0.407
S 1.760 2.059 -1.039
N 0.487 0.076 0.171
C 1.729 -0.617 0.363
C 1.439 -1.907 1.078
O 0.352 -2.248 1.470
O 2.548 -2.640 1.238
H -1.793 -0.560 -1.270
H -2.548 0.611 -2.113
H -2.833 1.933 -0.153
H -2.032 0.680 0.760
H -0.827 2.721 -0.971
H -0.303 -0.320 0.655
H 2.219 -0.827 -0.587
H 2.439 -0.032 0.953
H 2.287 -3.441 1.709

19
NCNC(=S)NCC(=O)O conformer 3, 4.49 kJ/mol
N -0.172 -2.358 0.543
C -0.389 -1.540 1.711
N -1.241 -0.363 1.544
C -0.938 0.675 0.722
S -2.122 1.635 0.058
N 0.393 0.885 0.519
C 0.859 1.662 -0.592
C 0.877 0.845 -1.867
O 0.725 -0.347 -1.924
O 1.124 1.614 -2.935
H 0.191 -1.814 -0.232
H -1.041 -2.771 0.232
H -0.852 -2.144 2.487
H 0.575 -1.223 2.107
H -2.235 -0.506 1.612
H 1.025 0.177 0.850
H 1.871 2.017 -0.400
H 0.212 2.524 -0.730
H 1.139 1.030 -3.704

19
NCNC(=S)NCC(=O)O conformer 4, 6.23 kJ/mol
N -1.090 3.517 -0.720
C -1.518 2.146 -0.923
N -0.477 1.298 -0.374
C -0.598 -0.043 -0.256
S -2.013 -0.864 -0.579
N 0.527 -0.674 0.152
C 0.566 -2.082 0.423
C 1.906 -2.413 1.018
O 2.766 -1.611 1.276
O 2.031 -3.729 1.239
H -1.342 3.841 0.202
H -1.532 4.127 -1.391
H -2.455 1.875 -0.439
H -1.634 1.966 -1.993
H 0.441 1.714 -0.383
H 1.323 -0.147 0.479
H 0.415 -2.673 -0.480
H -0.218 -2.384 1.122
H 2.904 -3.865 1.628